## Reaction enthalpies from bond strengths, calculated (isolated molecules, 298.15 K, bond dissociation enthalpies in kcal/mol, from a machine-learned potential, ±0.6 kcal/mol)

Oc1cccc(Cc2ccccc2)c1 + water (O) -> benzyl alcohol (OCc1ccccc1) + phenol (Oc1ccccc1); broken C-C in Oc1cccc(Cc2ccccc2)c1 90.8, O-H in water (O) 118.6; formed C-O in benzyl alcohol (OCc1ccccc1) 81.3, C-H in phenol (Oc1ccccc1) 112.6; ΔH 209.4 - 193.9 = 15.5 kcal/mol